Calculated positions (Å), a relaxed molecule. Atoms in no particular order

{"atoms": ["H", "H", "C", "H", "N", "H", "C", "H", "C", "C", "H", "H", "C", "C", "H", "C", "H", "O", "C", "H", "C", "C", "C", "H", "N", "C", "H", "C", "C", "H", "H"],
 "positions": [[-0.223, -2.131, -1.349], [-1.383, 1.461, 0.877], [-0.875, 0.507, -0.974], [1.989, -1.466, 4.051], [-2.547, -0.98, -1.918], [-0.164, -0.152, -2.891], [0.15, -2.142, 3.171], [1.257, 1.813, -3.276], [-0.121, 0.626, -2.143], [-1.708, -0.712, -0.708], [-2.378, -0.551, 0.139], [-0.272, -2.476, 4.109], [1.955, -1.155, 1.927], [-0.809, 1.534, -0.037], [-1.54, -2.837, -0.413], [-0.049, -1.866, 0.774], [2.941, -0.713, 1.895], [-3.723, -1.087, -1.669], [-0.578, -2.284, 1.995], [1.8, 4.056, -2.574], [0.678, 1.737, -2.364], [1.225, -1.298, 0.753], [0.75, 2.762, -1.416], [1.346, 4.675, -1.101], [1.605, 3.847, -1.609], [-0.003, 2.646, -0.247], [0.045, 3.427, 0.5], [-0.867, -1.98, -0.482], [1.42, -1.575, 3.14], [-1.565, -2.728, 2.023], [1.642, -0.961, -0.187]]}

SMILES: Nc1ccc([C@H](Cc2ccccc2)N=O)cc1